# Calculated reaction energies (gas phase, 298.15 K, ±3 kJ/mol)

reaction,type,heat of reaction (kJ/mol),ΔG (kJ/mol),log10 K
NC(=O)c1nc(O)cs1 + O[N+](=O)[O-] → NC(=O)c1nc(O)c([N+](=O)[O-])s1 + O,nitration of the aromatic ring with nitric acid,-116,-107,18.8
NC(=O)c1nc(O)cs1 + C → Cc1nc(O)cs1 + NC=O,exchange of groups with methane,37,25,-4.4
NC(=O)c1nc(O)cs1 + O → N + O=C(O)c1nc(O)cs1,hydrolysis of the C(=O)-N bond,21,23,-4.1
NC(=O)c1nc(O)cs1 + ClCl → NC(=O)c1nc(O)c(Cl)s1 + Cl,chlorination of the aromatic ring,-97,-96,16.8